Bonds broken and formed, computed (gas phase, 298.15 K, bond dissociation enthalpies in kJ/mol, machine-learned potential, ±3 kJ/mol)

COC(=O)CC(=O)Nc1cccc(CO)c1 + water, O -> OCc1cccc(O)c1 + COC(=O)CC(N)=O: ΔH 22 kJ/mol
  broken: C-N in COC(=O)CC(=O)Nc1cccc(CO)c1 473, O-H in water, O 496
  formed: C-O in OCc1cccc(O)c1 467, N-H in COC(=O)CC(N)=O 480